**Conformers (calculated, isolated molecules, atoms numbered as in the SMILES, hydrogens last, ±0.004 eV)**

CP(C)[C@@H]1CC[C@@H](C(C)(C)C)[C@@H]2CC[C@H]3CCC[C@@H]3N[C@@H]21:

conformer: shape | energy above the lowest (eV)
- 1: C1-P2-C4-C5 -173°; C6-C7-C8-C9 80°; P2 on C4 equatorial; C8 on C7 equatorial; C13 on C12 equatorial; N20 on C21 axial | 0.000
- 2: C1-P2-C4-C5 -75°; C6-C7-C8-C9 -157°; P2 on C4 equatorial; C8 on C7 equatorial; C13 on C12 equatorial; N20 on C21 axial | 0.090
- 3: C1-P2-C4-C5 -162°; C6-C7-C8-C9 -65° | 0.105
- 4: C1-P2-C4-C5 -162°; C6-C7-C8-C9 179° | 0.111
- 5: C1-P2-C4-C5 -145°; C6-C7-C8-C9 -169° | 0.149

CP(C)[C@@H]1CC[C@@H](C(C)(C)C)[C@@H]2CC[C@H]3CCC[C@H]3N[C@@H]21:

- 1: C1-P2-C4-C5 -161°; C6-C7-C8-C9 -38°; P2 on C4 equatorial; C8 on C7 equatorial; C13 on C12 equatorial; N20 on C21 axial | 0.000
- 2: C1-P2-C4-C5 -67°; C6-C7-C8-C9 -159°; P2 on C4 equatorial; C8 on C7 equatorial; C13 on C12 equatorial; N20 on C21 axial | 0.057
- 3: C1-P2-C4-C5 -69°; C6-C7-C8-C9 -38°; P2 on C4 equatorial; C8 on C7 equatorial; C13 on C12 equatorial; N20 on C21 axial | 0.075
- 4: C1-P2-C4-C5 25°; C6-C7-C8-C9 -42°; P2 on C4 equatorial; C8 on C7 equatorial; C13 on C12 equatorial; N20 on C21 axial | 0.117

CP(C)[C@@H]1CC[C@@H](C(F)(F)F)CN1:

- 1: C1-P2-C4-C5 -163°; C6-C7-C8-F9 -58°; P2 on C4 equatorial; C8 on C7 equatorial | 0.000
- 2: C1-P2-C4-C5 174°; C6-C7-C8-F9 61°; P2 on C4 equatorial; C8 on C7 equatorial | 0.003
- 3: C1-P2-C4-C5 -76°; C6-C7-C8-F9 -179°; P2 on C4 equatorial; C8 on C7 equatorial | 0.021
- 4: C1-P2-C4-C5 -38°; C6-C7-C8-F9 -178°; P2 on C4 equatorial; C8 on C7 equatorial | 0.121
- 5: C1-P2-C4-C5 -163°; C6-C7-C8-F9 -173° | 0.169

CP(C)[C@@H]1CC[C@H](C(F)(F)F)CN1:

- 1: C1-P2-C4-C5 72°; C6-C7-C8-F9 -57°; P2 on C4 equatorial; C8 on C7 axial | 0.000
- 2: C1-P2-C4-C5 -174°; C6-C7-C8-F9 63°; P2 on C4 equatorial; C8 on C7 axial | 0.038
- 3: C1-P2-C4-C5 -71°; C6-C7-C8-F9 174° | 0.107
- 4: C1-P2-C4-C5 170°; C6-C7-C8-F9 -64° | 0.153
- 5: C1-P2-C4-C5 -168°; C6-C7-C8-F9 -65° | 0.183